## Proton affinities of C=CC(c1ccc(Cl)cc1)S(C)=O, calculated (isolated molecules, 298.15 K, ±2 kJ/mol)

ion formed: atom | proton affinity (kJ/mol)
C=CC(c1ccc(Cl)cc1)S(C)=[OH+]: O | 906.2